Enthalpies of isomers, computed (gas phase, 298.15 K)

C7H11N3OS (±2 kJ/mol)

isomer: relative enthalpy (kJ/mol)
- CC(C)Sc1cc(C(N)=O)n[nH]1: 0.0
- CC(=O)Nc1nc(N(C)C)cs1: 9.7
- CCOc1ncc(CN)c(S)n1: 38.5
- CC(C)(C)CC(=O)c1nnsn1: 112.3
- COc1csc(N[C@@H]2CCN2)n1: 171.8
- CC(C)(CO)c1cnnnc1S: 225.1

C12H23P (±1 kJ/mol)

- C=C[C@@H]1CCCC[C@@](C)(P(C)C)C1: 0.0
- C=C[C@@H]1CCCC[C@](C)(P(C)C)C1: 0.4

C16H21ClN2O2S2 (±1.4 kJ/mol)

- O=C(c1csc(NC(=O)[C@@]2(Cl)CCCCNC2)c1)[C@@H]1CCSC1: 0.0
- O=C(c1csc(NC(=O)[C@@]2(Cl)CCCCNC2)c1)[C@H]1CCSC1: 2.6

C9H11N (±0.8 kJ/mol)

- C#C[C@@H](C=C)N/C=C/C=C: 0.0
- C#C[C@@H](C=C)N/C=C\C=C: 6.9